# Calculated conformers (gas phase, atoms numbered as in the SMILES, hydrogens last, ±0.1 kcal/mol)

## O[C@H](c1cc2ccccc2s1)c1ncccc1S[C@H]1CCCO1

{"conformer": "1", "shape": "H24-O1-C2-C3 100°; O1-C2-C3-C4 -79°; O1-C2-C12-N13 19°; C16-C17-S18-C19 81°; C17-S18-C19-C20 178°; hydrogen bond O1-H···N13 1.99 Å", "energy_above_the_lowest_kcal_per_mol": 0.00}
{"conformer": "2", "shape": "H24-O1-C2-C3 93°; O1-C2-C3-C4 -8°; O1-C2-C12-N13 31°; C16-C17-S18-C19 53°; C17-S18-C19-C20 167°; hydrogen bond O1-H···N13 2.01 Å", "energy_above_the_lowest_kcal_per_mol": 0.64}
{"conformer": "3", "shape": "H24-O1-C2-C3 104°; O1-C2-C3-C4 115°; O1-C2-C12-N13 19°; C16-C17-S18-C19 56°; C17-S18-C19-C20 53°; hydrogen bond O1-H···N13 1.95 Å", "energy_above_the_lowest_kcal_per_mol": 0.93}
{"conformer": "4", "shape": "H24-O1-C2-C3 56°; O1-C2-C3-C4 -162°; O1-C2-C12-N13 -131°; C16-C17-S18-C19 -53°; C17-S18-C19-C20 -161°", "energy_above_the_lowest_kcal_per_mol": 3.19}
{"conformer": "5", "shape": "H24-O1-C2-C3 96°; O1-C2-C3-C4 124°; O1-C2-C12-N13 28°; C16-C17-S18-C19 -98°; C17-S18-C19-C20 75°; hydrogen bond O1-H···N13 2.02 Å", "energy_above_the_lowest_kcal_per_mol": 3.80}

## O[C@H](c1cc2ccccc2s1)c1ncccc1S[C@@H]1CCCO1

{"conformer": "1", "shape": "H24-O1-C2-C3 102°; O1-C2-C3-C4 113°; O1-C2-C12-N13 22°; C16-C17-S18-C19 41°; C17-S18-C19-C20 158°; hydrogen bond O1-H···N13 1.97 Å", "energy_above_the_lowest_kcal_per_mol": 0.00}
{"conformer": "2", "shape": "H24-O1-C2-C3 98°; O1-C2-C3-C4 -116°; O1-C2-C12-N13 20°; C16-C17-S18-C19 -38°; C17-S18-C19-C20 -166°; hydrogen bond O1-H···N13 2.01 Å", "energy_above_the_lowest_kcal_per_mol": 0.95}
{"conformer": "3", "shape": "H24-O1-C2-C3 65°; O1-C2-C3-C4 3°; O1-C2-C12-N13 -129°; C16-C17-S18-C19 -85°; C17-S18-C19-C20 -174°", "energy_above_the_lowest_kcal_per_mol": 1.43}
{"conformer": "4", "shape": "H24-O1-C2-C3 99°; O1-C2-C3-C4 121°; O1-C2-C12-N13 25°; C16-C17-S18-C19 -71°; C17-S18-C19-C20 -72°; hydrogen bond O1-H···N13 2.01 Å", "energy_above_the_lowest_kcal_per_mol": 3.06}
{"conformer": "5", "shape": "H24-O1-C2-C3 63°; O1-C2-C3-C4 9°; O1-C2-C12-N13 -131°; C16-C17-S18-C19 70°; C17-S18-C19-C20 60°", "energy_above_the_lowest_kcal_per_mol": 4.03}

## O=C(O[C@H](Cc1ncn[nH]1)C[C@H]1CCN[C@H]1C(F)F)c1nnon1

{"conformer": "1", "shape": "O1-C2-O3-C4 -5°; C2-O3-C4-C5 -136°; O3-C4-C5-C6 -61°; C4-C5-C6-N7 -119°; O3-C4-C11-C12 -68°", "energy_above_the_lowest_kcal_per_mol": 0.00}
{"conformer": "2", "shape": "O1-C2-O3-C4 -4°; C2-O3-C4-C5 -131°; O3-C4-C5-C6 -61°; C4-C5-C6-N7 -122°; O3-C4-C11-C12 -63°", "energy_above_the_lowest_kcal_per_mol": 0.83}
{"conformer": "3", "shape": "O1-C2-O3-C4 -12°; C2-O3-C4-C5 -129°; O3-C4-C5-C6 59°; C4-C5-C6-N7 104°; O3-C4-C11-C12 -67°", "energy_above_the_lowest_kcal_per_mol": 1.26}
{"conformer": "4", "shape": "O1-C2-O3-C4 3°; C2-O3-C4-C5 -144°; O3-C4-C5-C6 -53°; C4-C5-C6-N7 -131°; O3-C4-C11-C12 63°", "energy_above_the_lowest_kcal_per_mol": 1.32}
{"conformer": "5", "shape": "O1-C2-O3-C4 2°; C2-O3-C4-C5 -84°; O3-C4-C5-C6 179°; C4-C5-C6-N7 -53°; O3-C4-C11-C12 -70°", "energy_above_the_lowest_kcal_per_mol": 3.21}

## O=C(O[C@H](Cc1ncn[nH]1)C[C@@H]1CCN[C@H]1C(F)F)c1nnon1

{"conformer": "1", "shape": "O1-C2-O3-C4 -2°; C2-O3-C4-C5 -135°; O3-C4-C5-C6 -61°; C4-C5-C6-N7 -124°; O3-C4-C11-C12 -66°", "energy_above_the_lowest_kcal_per_mol": 0.00}
{"conformer": "2", "shape": "O1-C2-O3-C4 -11°; C2-O3-C4-C5 -130°; O3-C4-C5-C6 60°; C4-C5-C6-N7 105°; O3-C4-C11-C12 -69°", "energy_above_the_lowest_kcal_per_mol": 0.50}
{"conformer": "3", "shape": "O1-C2-O3-C4 8°; C2-O3-C4-C5 -84°; O3-C4-C5-C6 177°; C4-C5-C6-N7 -38°; O3-C4-C11-C12 -72°", "energy_above_the_lowest_kcal_per_mol": 1.11}
{"conformer": "4", "shape": "O1-C2-O3-C4 4°; C2-O3-C4-C5 -158°; O3-C4-C5-C6 -173°; C4-C5-C6-N7 -66°; O3-C4-C11-C12 61°", "energy_above_the_lowest_kcal_per_mol": 1.53}
{"conformer": "5", "shape": "O1-C2-O3-C4 -9°; C2-O3-C4-C5 -101°; O3-C4-C5-C6 64°; C4-C5-C6-N7 -72°; O3-C4-C11-C12 -59°", "energy_above_the_lowest_kcal_per_mol": 2.54}

## O=C(O[C@H](Cc1ncn[nH]1)C[C@@H]1CCN[C@@H]1C(F)F)c1nnon1

{"conformer": "1", "shape": "O1-C2-O3-C4 -8°; C2-O3-C4-C5 -152°; O3-C4-C5-C6 61°; C4-C5-C6-N7 111°; O3-C4-C11-C12 -173°", "energy_above_the_lowest_kcal_per_mol": 0.00}
{"conformer": "2", "shape": "O1-C2-O3-C4 -10°; C2-O3-C4-C5 -86°; O3-C4-C5-C6 -67°; C4-C5-C6-N7 -120°; O3-C4-C11-C12 174°", "energy_above_the_lowest_kcal_per_mol": 0.31}
{"conformer": "3", "shape": "O1-C2-O3-C4 -12°; C2-O3-C4-C5 -131°; O3-C4-C5-C6 60°; C4-C5-C6-N7 104°; O3-C4-C11-C12 -67°", "energy_above_the_lowest_kcal_per_mol": 0.56}
{"conformer": "4", "shape": "O1-C2-O3-C4 3°; C2-O3-C4-C5 -158°; O3-C4-C5-C6 -55°; C4-C5-C6-N7 -126°; O3-C4-C11-C12 56°", "energy_above_the_lowest_kcal_per_mol": 1.25}
{"conformer": "5", "shape": "O1-C2-O3-C4 3°; C2-O3-C4-C5 -68°; O3-C4-C5-C6 -39°; C4-C5-C6-N7 -73°; O3-C4-C11-C12 -63°", "energy_above_the_lowest_kcal_per_mol": 1.81}

## O=C(NC1CCCCCC1)C1CCCC1

{"conformer": "1", "shape": "O1-C2-N3-C4 5°; C2-N3-C4-C5 76°; O1-C2-C11-C12 45°", "energy_above_the_lowest_kcal_per_mol": 0.00}
{"conformer": "2", "shape": "O1-C2-N3-C4 2°; C2-N3-C4-C5 156°; O1-C2-C11-C12 -71°", "energy_above_the_lowest_kcal_per_mol": 0.05}
{"conformer": "3", "shape": "O1-C2-N3-C4 4°; C2-N3-C4-C5 78°; O1-C2-C11-C12 -56°", "energy_above_the_lowest_kcal_per_mol": 0.11}
{"conformer": "4", "shape": "O1-C2-N3-C4 -7°; C2-N3-C4-C5 154°; O1-C2-C11-C12 -32°", "energy_above_the_lowest_kcal_per_mol": 0.54}
{"conformer": "5", "shape": "O1-C2-N3-C4 3°; C2-N3-C4-C5 71°; O1-C2-C11-C12 -87°", "energy_above_the_lowest_kcal_per_mol": 0.56}